Reaction enthalpies from bond strengths, computed (gas phase, 298.15 K, bond dissociation enthalpies in kcal/mol, from a machine-learned potential, ±0.4 kcal/mol)

CC(F)CS + chlorine, ClCl -> hydrogen chloride, Cl + FC(CS)CCl
Broken: H-C in CC(F)CS 103.1, Cl-Cl in chlorine, ClCl 57.8
Formed: H-Cl in hydrogen chloride, Cl 103.0, C-Cl in FC(CS)CCl 84.7
ΔH = 160.9 - 187.7 = -26.8 kcal/mol

CC(N)CCN + ammonia, N -> methylamine, CN + NCCCN
Broken: C-C in CC(N)CCN 83.4, N-H in ammonia, N 107.2
Formed: C-N in methylamine, CN 84.2, C-H in NCCCN 92.3
ΔH = 190.6 - 176.5 = 14.1 kcal/mol

CC(O)CBr + hydrogen bromide, Br -> CC(O)Br + bromomethane, CBr
Broken: C-C in CC(O)CBr 88.0, Br-H in hydrogen bromide, Br 87.2
Formed: C-Br in CC(O)Br 69.8, C-H in bromomethane, CBr 100.6
ΔH = 175.2 - 170.4 = 4.8 kcal/mol

CC(O)CS + hydrogen peroxide, OO -> OCS + CC(O)O
Broken: C-C in CC(O)CS 82.3, O-O in hydrogen peroxide, OO 50.1
Formed: C-O in OCS 89.1, C-O in CC(O)O 100.1
ΔH = 132.4 - 189.2 = -56.8 kcal/mol